## Effects of one substituent (calculated, gas phase, 298.15 K, machine-learned potential, ±0.5 kcal/mol)

### Bond dissociation enthalpy

substituent	molecule	product	bond dissociation enthalpy (kcal/mol)
vinyl	C=CCS(=O)(=O)NCC(=O)OC	[CH2]C=C + COC(=O)CN[S](=O)=O	59.7
formyl	COC(=O)CNS(=O)(=O)CC=O	COC(=O)CN[S](=O)=O + [CH2]C=O	65.7
mercapto	COC(=O)CNS(=O)(=O)CS	COC(=O)CN[S](=O)=O + [CH2]S	68.2
acetyl	COC(=O)CNS(=O)(=O)CC(C)=O	COC(=O)CN[S](=O)=O + [CH2]C(C)=O	68.3
acetamido	COC(=O)CNS(=O)(=O)CNC(C)=O	COC(=O)CN[S](=O)=O + [CH2]NC(C)=O	69.0
bromo	COC(=O)CNS(=O)(=O)CBr	COC(=O)CN[S](=O)=O + [CH2]Br	69.7
methoxy	COCS(=O)(=O)NCC(=O)OC	[CH2]OC + COC(=O)CN[S](=O)=O	70.5
carbamoyl	COC(=O)CNS(=O)(=O)CC(N)=O	COC(=O)CN[S](=O)=O + [CH2]C(N)=O	70.7
methylsulfonyl	COC(=O)CNS(=O)(=O)CS(C)(=O)=O	COC(=O)CN[S](=O)=O + [CH2]S(C)(=O)=O	73.0
tert-butyl	COC(=O)CNS(=O)(=O)CC(C)(C)C	COC(=O)CN[S](=O)=O + [CH2]C(C)(C)C	73.8
H	COC(=O)CNS(C)(=O)=O	COC(=O)CN[S](=O)=O + [CH3]	74.7
aminomethyl	COC(=O)CNS(=O)(=O)CCN	COC(=O)CN[S](=O)=O + [CH2]CN	78.7

substituent	molecule	product	bond dissociation enthalpy (kcal/mol)
2-thienyl	OCCCc1cccs1	[CH2]CO + [CH2]c1cccs1	75.7
4-methylphenyl	Cc1ccc(CCCO)cc1	[CH2]c1ccc(C)cc1 + [CH2]CO	77.8
phenyl	OCCCc1ccccc1	[CH2]CO + [CH2]c1ccccc1	77.8
4-chlorophenyl	OCCCc1ccc(Cl)cc1	[CH2]CO + [CH2]c1ccc(Cl)cc1	78.0
propynyl	CC#CCCCO	[CH2]C#CC + [CH2]CO	79.0
dimethylamino	CN(C)CCCO	[CH2]N(C)C + [CH2]CO	84.5
trimethylsilyl	C[Si](C)(C)CCCO	[CH2][Si](C)(C)C + [CH2]CO	86.6
dihydroxyboryl	OCCCB(O)O	[CH2]CO + [CH2]B(O)O	87.5
hydroxy	OCCCO	[CH2]O + [CH2]CO	88.2
ethyl	CCCCCO	[CH2]CC + [CH2]CO	88.9
propargyl	C#CCCCCO	C#CC[CH2] + [CH2]CO	90.7
trifluoromethoxy	OCCCOC(F)(F)F	[CH2]CO + [CH2]OC(F)(F)F	92.2

### Deprotonation enthalpy

substituent	molecule	product	deprotonation enthalpy (kcal/mol)
cyano	CC(=O)c1ccc(C#N)[nH]1	CC(=O)c1ccc(C#N)[n-]1	328.6
trifluoromethyl	CC(=O)c1ccc(C(F)(F)F)[nH]1	CC(=O)c1ccc(C(F)(F)F)[n-]1	332.9
formyl	CC(=O)c1ccc(C=O)[nH]1	CC(=O)c1ccc(C=O)[n-]1	333.7
acetyl	CC(=O)c1ccc(C(C)=O)[nH]1	CC(=O)c1ccc(C(C)=O)[n-]1	335.8
methoxycarbonyl	COC(=O)c1ccc(C(C)=O)[nH]1	COC(=O)c1ccc(C(C)=O)[n-]1	338.6
acetamido	CC(=O)Nc1ccc(C(C)=O)[nH]1	CC(=O)Nc1ccc(C(C)=O)[n-]1	338.6
hydroxymethyl	CC(=O)c1ccc(CO)[nH]1	CC(=O)c1ccc(CO)[n-]1	339.3
phenyl	CC(=O)c1ccc(-c2ccccc2)[nH]1	CC(=O)c1ccc(-c2ccccc2)[n-]1	339.6
ethynyl	C#Cc1ccc(C(C)=O)[nH]1	C#Cc1ccc(C(C)=O)[n-]1	339.6
mercapto	CC(=O)c1ccc(S)[nH]1	CC(=O)c1ccc(S)[n-]1	340.5
benzyl	CC(=O)c1ccc(Cc2ccccc2)[nH]1	CC(=O)c1ccc(Cc2ccccc2)[n-]1	343.7
dimethylamino	CC(=O)c1ccc(N(C)C)[nH]1	CC(=O)c1ccc(N(C)C)[n-]1	345.0